Calculated geometry and vibrations of OC[C@H](CCOc1nn[nH]n1)NCO[C@H]1N[C@@H]2CCO[C@H]2CS1, C12H22N6O4S (isolated molecules, Å, at the energy minimum)

45
OC[C@H](CCOc1nn[nH]n1)NCO[C@H]1N[C@@H]2CCO[C@H]2CS1 C12H22N6O4S
O -3.647 2.063 2.375
C -3.342 0.760 1.931
C -2.192 0.784 0.929
C -1.799 -0.605 0.426
C -2.885 -1.355 -0.322
O -3.926 -1.852 0.540
C -3.624 -2.940 1.232
N -2.469 -3.635 1.136
N -2.591 -4.639 1.977
N -3.775 -4.501 2.522
N -4.479 -3.456 2.105
N -1.086 1.501 1.563
C -0.177 2.214 0.722
O 0.561 1.438 -0.227
C 1.578 0.618 0.325
N 2.074 -0.274 -0.688
C 2.702 0.444 -1.784
C 3.250 -0.409 -2.913
C 4.318 0.526 -3.510
O 4.573 1.551 -2.533
C 3.974 1.128 -1.323
C 3.690 2.275 -0.390
S 2.919 1.582 1.101
H -2.792 2.484 2.522
H -3.066 0.110 2.774
H -4.241 0.349 1.482
H -2.503 1.399 0.079
H -0.962 -0.483 -0.263
H -1.442 -1.222 1.255
H -3.408 -0.699 -1.015
H -2.461 -2.192 -0.874
H -4.123 -5.147 3.209
H -0.619 0.936 2.261
H 0.527 2.759 1.352
H -0.742 2.913 0.110
H 1.177 0.017 1.146
H 1.301 -0.837 -1.023
H 2.046 1.219 -2.199
H 2.500 -0.701 -3.646
H 3.702 -1.309 -2.495
H 5.245 -0.005 -3.728
H 3.976 1.019 -4.418
H 4.605 0.393 -0.809
H 4.599 2.770 -0.054
H 3.034 3.008 -0.860

Harmonic vibrations (cm^-1): 9, 11, 28, 32, 39, 56, 64, 79, 102, 126, 134, 151, 161, 198, 217, 245, 287, 293, 312, 321, 336, 348, 369, 417, 435, 466, 479, 507, 514, 533, 553, 563, 585, 609, 636, 678, 686, 706, 727, 731, 757, 771, 804, 839, 852, 872, 881, 925, 938, 952, 962, 983, 1011, 1013, 1026, 1038, 1054, 1063, 1081, 1096, 1102, 1108, 1109, 1135, 1142, 1169, 1172, 1176, 1182, 1184, 1193, 1201, 1230, 1232, 1239, 1261, 1267, 1274, 1289, 1298, 1306, 1320, 1326, 1339, 1347, 1368, 1373, 1380, 1382, 1386, 1403, 1410, 1415, 1421, 1430, 1453, 1480, 1482, 1490, 1493, 1498, 1506, 1506, 1516, 1524, 1536, 1597, 2969, 2991, 3005, 3033, 3035, 3044, 3050, 3063, 3065, 3067, 3072, 3097, 3099, 3124, 3129, 3130, 3131, 3134, 3503, 3537, 3664, 3757
Zero-point energy: 235.9 kcal/mol
Entropy at 298.15 K (vibrations below 60 cm^-1 counted as 60): 654.5 J/(mol K)
Rotational constants (GHz): 0.384, 0.104, 0.090